**Bond lengths and angles (calculated, gas phase, atoms numbered as in the SMILES, hydrogens last)**

**C=C[C@H](N/C=C\CF)C(C)=O**

bond: length (Å)
C1=C2: 1.331
C2-C3: 1.508
C3-N4: 1.447
N4-C5: 1.376
C5=C6: 1.347
C6-C7: 1.482
C7-F8: 1.416
C3-C9: 1.536
C9-C10: 1.501
C9=O11: 1.211

angle: value (degrees)
C1-C2-C3: 123.9
C2-C3-N4: 112.8
C2-C3-C9: 108.5
N4-C3-C9: 108.2
C3-N4-C5: 123.3
N4-C5-C6: 130.0
C5-C6-C7: 126.4
C6-C7-F8: 112.5
C3-C9-C10: 116.9
C3-C9-O11: 120.4
C10-C9-O11: 122.6

**COC(=O)N(B(O)O)S(=O)(=O)c1nnn[nH]1**

bond: length (Å)
C1-O2: 1.439
O2-C3: 1.313
C3=O4: 1.206
C3-N5: 1.424
N5-B6: 1.488
B6-O7: 1.354
B6-O8: 1.342
N5-S9: 1.651
S9=O10: 1.420
S9=O11: 1.415
S9-C12: 1.758
C12:N13: 1.312
N13:N14: 1.359
N14:N15: 1.294
N15:N16: 1.335
N16:C12: 1.338

angle: value (degrees)
C1-O2-C3: 114.5
O2-C3-O4: 125.6
O2-C3-N5: 110.4
O4-C3-N5: 124.0
C3-N5-B6: 120.6
C3-N5-S9: 115.3
B6-N5-S9: 123.2
N5-B6-O7: 114.9
N5-B6-O8: 123.3
O7-B6-O8: 121.8
N5-S9-O10: 107.0
N5-S9-O11: 108.0
N5-S9-C12: 103.9
O10-S9-O11: 122.1

**OCc1ccnc2ncnnc12**

bond: length (Å)
O1-C2: 1.409
C2-C3: 1.506
C3:C4: 1.365
C4:C5: 1.422
C5:N6: 1.311
N6:C7: 1.359
C7:N8: 1.348
N8:C9: 1.312
C9:N10: 1.361
N10:N11: 1.300
N11:C12: 1.357
C12:C3: 1.424
C12:C7: 1.410

angle: value (degrees)
O1-C2-C3: 112.8
C2-C3-C4: 123.6
C2-C3-C12: 120.4
C4-C3-C12: 116.0
C3-C4-C5: 119.9
C4-C5-N6: 125.3
C5-N6-C7: 115.9
N6-C7-N8: 117.7
N6-C7-C12: 122.9
N8-C7-C12: 119.3
C7-N8-C9: 115.0
N8-C9-N10: 127.6
C9-N10-N11: 117.9
N10-N11-C12: 119.0

**C[C@]1(Cl)SCC[C@H]1C(=O)N[C@H]1C[C@H](NO)CCS1**

bond: length (Å)
C1-C2: 1.515
C2-Cl3: 1.826
C2-S4: 1.812
S4-C5: 1.824
C5-C6: 1.524
C6-C7: 1.523
C7-C8: 1.521
C8=O9: 1.221
C8-N10: 1.358
N10-C11: 1.461
C11-C12: 1.525
C12-C13: 1.521
C13-N14: 1.461
N14-O15: 1.440
C13-C16: 1.519
C16-C17: 1.519
C17-S18: 1.812
C7-C2: 1.537
S18-C11: 1.804

angle: value (degrees)
C1-C2-Cl3: 107.2
C1-C2-S4: 111.1
C1-C2-C7: 115.2
Cl3-C2-S4: 110.3
Cl3-C2-C7: 108.3
S4-C2-C7: 104.7
C2-S4-C5: 94.9
S4-C5-C6: 106.1
C5-C6-C7: 105.7
C6-C7-C8: 118.1
C6-C7-C2: 106.2
C8-C7-C2: 112.1
C7-C8-O9: 120.7
C7-C8-N10: 116.7